Bonds broken and formed, computed (isolated molecules, 298.15 K, bond dissociation enthalpies in kcal/mol, from a machine-learned potential, ±0.5 kcal/mol)

Fc1cocc1Br + ammonia, N → NF + Brc1ccoc1
Broken: F-C in Fc1cocc1Br 127.0, N-H in ammonia, N 107.2
Formed: F-N in NF 69.7, C-H in Brc1ccoc1 121.3
ΔH = 234.2 - 191.0 = 43.2 kcal/mol